## Conformers of N[C@@H](OCC(=O)O[C@@H]1Cc2ccccc21)c1nn[nH]n1, computed (gas phase, atoms numbered as in the SMILES, hydrogens last, ±0.1 kcal/mol)

conformer	shape	ΔE (kcal/mol)
1	H21-N1-C2-O3 -64°; N1-C2-O3-C4 -154°; C2-O3-C4-C5 75°; O3-C4-C5-O6 -5°; C4-C5-O7-C8 180°	0.00
2	H21-N1-C2-O3 56°; N1-C2-O3-C4 -157°; C2-O3-C4-C5 75°; O3-C4-C5-O6 -5°; C4-C5-O7-C8 180°	0.02
3	H21-N1-C2-O3 -81°; N1-C2-O3-C4 -62°; C2-O3-C4-C5 -75°; O3-C4-C5-O6 10°; C4-C5-O7-C8 -178°	2.87
4	H21-N1-C2-O3 52°; N1-C2-O3-C4 -167°; C2-O3-C4-C5 172°; O3-C4-C5-O6 -1°; C4-C5-O7-C8 -180°	3.14
5	H21-N1-C2-O3 52°; N1-C2-O3-C4 -169°; C2-O3-C4-C5 173°; O3-C4-C5-O6 164°; C4-C5-O7-C8 -179°	3.47